Relaxed molecules: computed positions (Å); atoms in the order of the SMILES, hydrogens last

18
C7H9NS
C -1.92 0.63 -1.23
C -1.14 1.85 -0.85
N -0.43 2.06 0.18
C -0.31 1.00 1.18
C 0.66 -0.06 0.76
C 0.48 -1.41 0.75
C 1.63 -2.12 0.31
C 2.66 -1.29 -0.02
S 2.24 0.35 0.21
H -2.86 0.92 -1.70
H -1.35 0.06 -1.97
H -2.13 -0.02 -0.39
H -1.17 2.67 -1.58
H 0.02 1.47 2.10
H -1.27 0.51 1.39
H -0.44 -1.88 1.05
H 1.68 -3.20 0.22
H 3.64 -1.55 -0.39

Bonds of each atom but hydrogen, with their lengths:
C1: C2 1.50, H10 1.09, H11 1.09, H12 1.08
C2: C1 1.50, N3 1.27, H13 1.10
N3: C2 1.27, C4 1.46
C4: N3 1.46, C5 1.50, H14 1.08, H15 1.10
C5: C4 1.50, C6 1.36, S9 1.72
C6: C5 1.36, C7 1.42, H16 1.08
C7: C6 1.42, C8 1.36, H17 1.08
C8: C7 1.36, S9 1.71, H18 1.08
S9: C5 1.72, C8 1.71

Double bond: C2=N3
Aromatic bonds: C5:C6, C5:S9, C6:C7, C7:C8, C8:S9

SMILES: C/C=N\Cc1cccs1

21
C9H10O2
C -1.90 -4.55 -1.55
C -1.00 -3.40 -1.58
C -0.27 -2.43 -1.59
C 0.59 -1.31 -1.60
C 0.49 -0.28 -0.72
C 1.40 0.83 -0.79
C 1.43 1.92 0.00
C 0.52 2.16 1.13
O -0.38 1.45 1.51
O 0.81 3.34 1.72
C -0.02 3.67 2.83
H -2.90 -4.27 -1.87
H -1.54 -5.34 -2.21
H -1.97 -4.95 -0.54
H 1.36 -1.28 -2.36
H -0.27 -0.29 0.05
H 2.14 0.79 -1.59
H 2.17 2.69 -0.17
H -1.06 3.73 2.52
H 0.06 2.91 3.60
H 0.33 4.62 3.19

Bonds of each atom but hydrogen, with their lengths:
C1: C2 1.46, H12 1.09, H13 1.09, H14 1.09
C2: C1 1.46, C3 1.21
C3: C2 1.21, C4 1.41
C4: C3 1.41, C5 1.36, H15 1.08
C5: C4 1.36, C6 1.44, H16 1.08
C6: C5 1.44, C7 1.35, H17 1.09
C7: C6 1.35, C8 1.47, H18 1.08
C8: C7 1.47, O9 1.21, O10 1.35
O9: C8 1.21
O10: C8 1.35, C11 1.42
C11: O10 1.42, H19 1.09, H20 1.08, H21 1.07

Double bonds: C4=C5, C6=C7, C8=O9
Triple bond: C2#C3

SMILES: CC#C/C=C/C=C\C(=O)OC